Geometry and vibrations, calculated (isolated molecules, Å, at the energy minimum):

C=Cc1cccc(NC(C)=O)c1C#CC(F)F, C13H11F2NO:

28
C=Cc1cccc(NC(C)=O)c1C#CC(F)F
O 2.541 -0.705 2.830
C 0.240 -0.315 1.066
C 0.439 0.879 -2.217
H 1.822 0.315 -0.057
H 4.022 0.117 0.061
H 4.141 1.238 1.423
H 0.409 -1.024 3.076
F 0.728 2.614 -3.725
F 2.430 1.311 -3.297
C -0.265 -0.817 2.263
H 0.825 0.720 -4.308
H -4.742 -0.219 -2.016
N 1.596 -0.062 0.849
H -3.569 -0.906 1.474
C 3.977 0.197 1.146
H -2.021 -1.411 3.319
H 4.761 -0.405 1.594
C -2.923 0.033 -0.994
C 2.651 -0.250 1.710
C -1.634 -1.033 2.384
C -2.026 -0.267 0.130
H -4.545 -1.232 -0.486
C -4.135 -0.501 -1.169
H -2.548 0.734 -1.730
C 1.079 1.335 -3.447
C -2.507 -0.760 1.343
C -0.100 0.455 -1.222
C -0.645 -0.041 -0.000

Frequencies (harmonic, cm-1): 13, 33, 35, 42, 48, 68, 88, 120, 149, 152, 206, 231, 256, 295, 310, 373, 397, 428, 511, 516, 533, 538, 555, 576, 589, 625, 633, 667, 694, 760, 765, 802, 824, 911, 929, 939, 989, 1004, 1006, 1017, 1037, 1054, 1058, 1099, 1107, 1133, 1194, 1260, 1267, 1293, 1304, 1328, 1338, 1379, 1405, 1408, 1446, 1467, 1480, 1497, 1510, 1573, 1621, 1645, 1680, 1768, 2294, 3054, 3109, 3130, 3155, 3167, 3172, 3192, 3209, 3247, 3260, 3602
Zero-point energy: 5.738 eV
Entropy at 298.15 K (vibrations below 60 cm^-1 counted as 60): 558.8 J/(mol K)
Rotational constants (GHz): 0.433, 0.377, 0.205

C=Cc1cccc(NS(=O)(=O)c2cc3c([nH]2)S[C@H]([Si](C)(C)C)N3)c1, C16H21N3O2S2Si:

45
C=Cc1cccc(NS(=O)(=O)c2cc3c([nH]2)S[C@H]([Si](C)(C)C)N3)c1
H 0.820 -3.998 -2.725
C -1.148 4.495 1.115
H -0.615 4.313 3.160
C 1.656 -0.815 0.942
O -1.678 -1.634 4.233
H 2.280 -3.741 -3.683
C -0.013 -1.054 2.371
H -3.052 -0.821 2.335
H -1.694 2.473 2.902
H -2.659 1.235 -1.783
S 3.034 -0.426 -0.040
C -0.667 4.939 2.280
C -2.438 1.509 -0.761
H 0.112 0.023 -1.464
H -1.817 3.501 -1.263
C 2.644 -2.048 -0.952
H 0.728 -3.150 -4.272
H 3.605 -2.474 -1.243
C -0.025 -0.903 -2.021
C 2.599 -0.505 -3.565
C 1.218 -2.120 0.857
H 3.575 -0.927 -3.811
H -0.308 5.953 2.375
H -0.614 -1.582 -1.404
C -1.961 2.781 -0.469
C -2.605 0.576 0.252
H -0.603 -0.673 -2.920
N 1.957 -2.951 -0.028
C -1.663 3.145 0.847
H 2.079 -0.312 -4.505
C 1.334 -3.291 -3.376
Si 1.605 -1.668 -2.497
C 0.149 -2.286 1.756
H -2.945 -0.427 0.027
N 0.902 -0.159 1.853
H 2.759 0.451 -3.067
H -1.160 5.169 0.266
N -2.513 -0.012 2.614
S -1.204 -0.514 3.495
H 2.627 -3.501 0.501
H 0.976 0.799 2.151
C -1.872 2.215 1.869
O -0.656 0.650 4.115
H -0.427 -3.170 1.967
C -2.324 0.936 1.569

Frequencies (harmonic, cm-1): 7, 19, 33, 36, 44, 58, 88, 92, 109, 123, 140, 148, 165, 174, 180, 189, 199, 202, 212, 215, 227, 257, 270, 288, 312, 316, 352, 358, 400, 430, 456, 470, 488, 509, 521, 538, 559, 566, 582, 604, 624, 634, 653, 660, 672, 682, 686, 702, 708, 726, 733, 754, 764, 767, 779, 809, 833, 862, 866, 878, 883, 909, 914, 924, 936, 956, 978, 986, 1016, 1017, 1054, 1066, 1075, 1112, 1113, 1135, 1179, 1186, 1194, 1232, 1268, 1272, 1284, 1285, 1287, 1293, 1334, 1348, 1368, 1378, 1406, 1428, 1438, 1453, 1457, 1460, 1462, 1463, 1466, 1469, 1478, 1496, 1520, 1527, 1575, 1630, 1655, 1681, 3024, 3027, 3028, 3078, 3104, 3106, 3108, 3119, 3119, 3120, 3152, 3159, 3176, 3182, 3204, 3222, 3246, 3262, 3466, 3559, 3647
Zero-point energy: 9.539 eV
Entropy at 298.15 K (vibrations below 60 cm^-1 counted as 60): 710.9 J/(mol K)
Rotational constants (GHz): 0.273, 0.144, 0.119

C=Cc1cccc(O[C@H]2C[C@H]3NCC[C@H]3O[C@@H]2[N+](=O)[O-])c1, C15H18N2O4:

39
C=Cc1cccc(O[C@H]2C[C@H]3NCC[C@H]3O[C@@H]2[N+](=O)[O-])c1
C -1.051 -1.645 -0.357
H -1.939 -0.311 1.937
H 1.690 -2.808 -2.607
C 2.571 3.224 4.479
C -0.861 0.635 3.531
C 1.092 -2.170 -3.253
H 0.358 1.659 4.950
H 1.819 -0.518 -4.477
O -3.156 -2.178 0.502
C 0.197 1.441 3.905
C -1.654 0.110 -2.059
H -2.348 0.041 -0.026
C -1.104 0.326 2.189
H 0.987 -2.668 -4.215
C -1.439 -0.177 -0.585
H 2.772 3.180 2.404
H 1.458 2.057 0.817
C 0.818 1.662 1.595
O -0.376 0.643 -0.126
H -1.520 0.229 4.285
C -0.570 -0.480 -2.941
C 1.684 -0.744 -3.419
H 2.649 -0.629 -2.931
C -0.253 0.850 1.224
H 0.926 0.353 -1.870
H -2.614 -0.325 -2.346
H 2.044 2.917 5.370
H -1.722 1.187 -2.201
C 2.197 2.835 3.256
N -2.349 -2.469 -0.371
H -1.044 -2.630 -2.981
O -2.496 -3.328 -1.217
H -0.901 -0.435 -3.984
N 0.717 0.204 -2.849
C 1.056 1.969 2.930
H 3.428 3.866 4.612
O -0.106 -2.147 -1.205
H -0.684 -1.782 0.658
C -0.276 -1.945 -2.627

Frequencies (harmonic, cm-1): 20, 34, 45, 52, 57, 66, 120, 133, 170, 178, 199, 217, 248, 263, 298, 325, 346, 354, 420, 438, 441, 492, 499, 533, 577, 590, 627, 643, 682, 691, 729, 734, 743, 773, 791, 799, 828, 852, 861, 895, 895, 902, 905, 920, 928, 928, 946, 988, 992, 1009, 1017, 1020, 1034, 1044, 1072, 1074, 1114, 1130, 1135, 1164, 1183, 1200, 1214, 1233, 1252, 1280, 1288, 1295, 1314, 1318, 1325, 1337, 1340, 1345, 1356, 1365, 1372, 1380, 1397, 1404, 1408, 1430, 1448, 1473, 1485, 1486, 1500, 1519, 1529, 1614, 1627, 1656, 1684, 3019, 3050, 3053, 3075, 3090, 3107, 3112, 3114, 3121, 3134, 3153, 3161, 3185, 3189, 3206, 3213, 3248, 3534
Zero-point energy: 8.729 eV
Entropy at 298.15 K (vibrations below 60 cm^-1 counted as 60): 580.2 J/(mol K)
Rotational constants (GHz): 0.522, 0.193, 0.154

C=Cc1cccc(O[C@H]2C[C@H]3NCC[C@@H]3O[C@@H]2[N+](=O)[O-])c1, C15H18N2O4:

39
C=Cc1cccc(O[C@H]2C[C@H]3NCC[C@@H]3O[C@@H]2[N+](=O)[O-])c1
C 0.326 -2.603 -0.568
C -0.594 1.760 0.000
H -2.161 0.375 -0.555
H 1.882 -5.298 -1.399
H -1.078 -0.700 0.799
N 0.903 -3.438 -1.604
H 0.794 3.312 0.410
O 0.237 0.898 0.666
H 2.010 -5.013 0.963
H -2.733 4.436 -1.769
N 0.203 -0.588 3.053
H 2.203 -2.661 0.436
H -0.222 -0.728 -1.542
H 1.440 -0.810 -0.951
H 0.132 -5.402 -1.203
O 0.983 -0.067 3.831
H 1.186 5.439 0.542
H 0.346 -3.452 -2.447
O -0.991 -0.752 3.233
C -0.155 3.077 -0.050
C -0.919 4.056 -0.681
H -0.713 -2.881 -0.324
H 0.253 -4.889 1.059
C 1.136 -4.536 0.529
C -2.132 3.686 -1.272
C -0.498 5.462 -0.748
C 0.541 6.010 -0.112
C -1.803 1.392 -0.585
C -2.565 2.370 -1.219
C -0.027 -0.490 0.595
H 1.805 -0.735 1.736
C 1.183 -3.025 0.608
C 0.772 -1.087 1.750
H 0.764 7.060 -0.227
C 0.410 -1.102 -0.736
C 1.011 -4.786 -0.996
H -3.505 2.093 -1.673
O 0.690 -2.480 1.822
H -1.115 6.096 -1.374

Frequencies (harmonic, cm-1): 14, 29, 45, 48, 58, 66, 96, 130, 138, 160, 205, 227, 230, 262, 292, 316, 326, 378, 428, 432, 450, 464, 488, 536, 549, 556, 584, 613, 620, 643, 673, 725, 731, 755, 793, 793, 824, 843, 876, 890, 894, 916, 929, 935, 944, 981, 983, 1008, 1014, 1016, 1044, 1066, 1089, 1108, 1114, 1119, 1125, 1133, 1170, 1174, 1183, 1186, 1198, 1206, 1238, 1249, 1269, 1279, 1291, 1308, 1311, 1320, 1334, 1338, 1348, 1357, 1382, 1392, 1402, 1408, 1426, 1430, 1456, 1459, 1486, 1506, 1508, 1522, 1537, 1626, 1628, 1658, 1683, 2928, 3005, 3025, 3050, 3066, 3080, 3080, 3097, 3105, 3139, 3153, 3161, 3182, 3198, 3203, 3217, 3247, 3553
Zero-point energy: 8.707 eV
Entropy at 298.15 K (vibrations below 60 cm^-1 counted as 60): 587.6 J/(mol K)
Rotational constants (GHz): 0.548, 0.164, 0.141

C=Cc1cccc(OCC)c1S(C)(=O)=O, C11H14O3S:

29
C=Cc1cccc(OCC)c1S(C)(=O)=O
H -2.584 0.575 -2.094
C -1.370 -2.468 0.410
H -1.087 3.236 -1.924
H 0.337 -3.622 0.991
H 1.465 3.117 1.068
H -2.054 -3.301 0.494
C -0.943 -0.172 -0.115
H 0.965 1.795 2.160
H -0.197 2.452 0.950
H 3.075 -1.459 0.349
H -2.880 -1.057 -0.218
C 2.631 -2.673 1.993
O 2.800 0.756 0.379
H 3.666 -2.896 2.205
S 1.464 1.088 -0.020
H -2.798 3.014 -1.508
C 0.895 -1.597 0.613
C 0.419 -0.344 0.178
O -1.405 1.066 -0.465
C 2.301 -1.893 0.960
C -1.836 -1.228 0.003
H 1.885 -3.081 2.661
H -0.858 0.844 -2.441
O 1.247 1.624 -1.332
H -2.255 2.793 -3.176
C 0.841 2.231 1.173
C -0.027 -2.647 0.704
C -1.714 1.196 -1.865
C -1.982 2.653 -2.132

Frequencies (harmonic, cm-1): 40, 59, 71, 96, 115, 135, 164, 207, 220, 242, 261, 273, 281, 303, 330, 336, 372, 403, 474, 518, 526, 546, 572, 589, 664, 710, 747, 769, 794, 821, 826, 884, 924, 941, 977, 980, 992, 1000, 1018, 1051, 1075, 1082, 1130, 1145, 1183, 1183, 1192, 1266, 1291, 1300, 1313, 1331, 1346, 1368, 1401, 1427, 1436, 1454, 1468, 1474, 1492, 1498, 1509, 1522, 1614, 1629, 1671, 3031, 3050, 3061, 3094, 3131, 3142, 3148, 3163, 3190, 3192, 3204, 3212, 3227, 3247
Zero-point energy: 6.331 eV
Entropy at 298.15 K (vibrations below 60 cm^-1 counted as 60): 513.9 J/(mol K)
Rotational constants (GHz): 0.791, 0.498, 0.338